Reaction enthalpies from bond strengths (computed, isolated molecules, 298.15 K, bond dissociation enthalpies in kcal/mol, from a machine-learned potential, ±0.6 kcal/mol)

CCCOC(=O)C(O)c1ccccc1 + C -> CCCOC + O=CC(O)c1ccccc1; broken O-C in CCCOC(=O)C(O)c1ccccc1 102.9, C-H in C 104.7; formed O-C in CCCOC 83.6, C-H in O=CC(O)c1ccccc1 92.6; ΔH 207.6 - 176.2 = 31.4 kcal/mol

CCC1CCCC(O)C1 + OO -> CC(O)C1CCCC(O)C1 + O; broken C-H in CCC1CCCC(O)C1 98.7, O-O in OO 50.1; formed C-O in CC(O)C1CCCC(O)C1 95.3, H-O in O 118.6; ΔH 148.8 - 213.9 = -65.1 kcal/mol

CC(=O)NC1CCC(C(C)C)C1 + OO -> CC(C)O + CC(=O)NC1CCC(O)C1; broken C-C in CC(=O)NC1CCC(C(C)C)C1 84.2, O-O in OO 50.1; formed C-O in CC(C)O 95.4, C-O in CC(=O)NC1CCC(O)C1 95.8; ΔH 134.3 - 191.2 = -56.9 kcal/mol

CCCC(=O)NCCN + Br -> CCCBr + NCCNC=O; broken C-C in CCCC(=O)NCCN 87.6, Br-H in Br 87.2; formed C-Br in CCCBr 71.4, C-H in NCCNC=O 94.1; ΔH 174.8 - 165.5 = 9.3 kcal/mol